Geometry and vibrations, calculated (gas phase, Å, at the energy minimum)

CC(=O)OC[C@@H](O)CF, C5H9FO3:

Harmonic vibrations (cm^-1): 29, 41, 98, 123, 156, 211, 273, 295, 389, 432, 496, 534, 572, 619, 675, 832, 908, 955, 1010, 1063, 1076, 1083, 1123, 1135, 1164, 1250, 1299, 1302, 1312, 1379, 1394, 1417, 1428, 1479, 1480, 1488, 1492, 1522, 1778, 3010, 3068, 3068, 3072, 3138, 3144, 3151, 3185, 3715
Zero-point energy: 3.959 eV
Entropy at 298.15 K (vibrations below 60 cm^-1 counted as 60): 412.8 J/(mol K)
Rotational constants (GHz): 3.475, 0.850, 0.724

18
CC(=O)OC[C@@H](O)CF C5H9FO3
H 0.328 -3.049 -1.462
C 0.266 -3.118 -0.378
C 0.694 0.454 0.435
O 0.851 -0.867 -0.119
C -0.056 2.759 -0.106
H 1.241 -3.428 -0.011
O -1.660 1.135 0.301
C -0.374 1.285 -0.256
H 0.066 3.022 0.945
C -0.082 -1.774 0.182
H 1.667 0.912 0.284
H -0.857 3.352 -0.539
H 0.475 0.379 1.500
H -0.493 -3.838 -0.094
O -1.080 -1.528 0.820
H -1.743 0.218 0.592
F 1.125 3.053 -0.770
H -0.367 1.033 -1.323

COCNc1cccc(C(=O)O)c1, C9H11NO3:

Harmonic vibrations (cm^-1): 30, 52, 63, 118, 155, 164, 198, 213, 284, 322, 378, 407, 428, 436, 512, 533, 553, 616, 638, 671, 697, 745, 768, 818, 893, 904, 918, 937, 992, 1012, 1067, 1117, 1117, 1126, 1169, 1184, 1190, 1210, 1228, 1282, 1326, 1348, 1360, 1391, 1428, 1454, 1478, 1500, 1507, 1519, 1530, 1551, 1638, 1663, 1794, 2998, 3032, 3064, 3110, 3148, 3186, 3193, 3218, 3230, 3640, 3779
Zero-point energy: 5.284 eV
Entropy at 298.15 K (vibrations below 60 cm^-1 counted as 60): 462.4 J/(mol K)
Rotational constants (GHz): 1.824, 0.390, 0.350

24
COCNc1cccc(C(=O)O)c1 C9H11NO3
C 1.701 1.238 -0.686
H 3.286 0.107 -1.598
C -2.560 -1.023 0.083
C 0.383 1.239 -0.247
H -1.772 -2.530 2.867
H -3.559 -0.695 0.383
C 1.479 -1.043 -1.372
H -1.312 -0.870 2.447
C -2.056 -1.655 2.290
H -2.614 -1.482 -0.902
C 0.161 -1.058 -0.928
H -0.022 2.146 0.183
O 2.055 3.498 -0.001
N -1.735 0.141 0.033
H 4.129 3.272 -0.848
H 1.899 -1.943 -1.798
H -0.414 -1.968 -0.991
O 3.727 2.410 -1.013
C 2.262 0.097 -1.259
C -0.406 0.094 -0.371
H -1.961 0.881 0.672
O -2.112 -2.054 0.938
C 2.474 2.493 -0.519
H -3.032 -1.297 2.635

N#CCc1ccc([SiH3])o1, C6H7NOSi:

Harmonic vibrations (cm^-1): 38, 79, 106, 143, 163, 279, 329, 349, 422, 482, 591, 635, 661, 716, 765, 811, 872, 911, 932, 936, 951, 964, 974, 993, 1034, 1162, 1206, 1225, 1270, 1344, 1387, 1463, 1540, 1644, 2264, 2270, 2275, 2303, 3068, 3125, 3255, 3268
Zero-point energy: 3.050 eV
Entropy at 298.15 K (vibrations below 60 cm^-1 counted as 60): 402.7 J/(mol K)
Rotational constants (GHz): 2.794, 0.773, 0.651

16
N#CCc1ccc([SiH3])o1 C6H7NOSi
H 2.410 0.200 1.317
O -0.487 0.387 -0.181
Si -0.017 2.361 1.738
H -1.260 2.132 2.495
C 0.065 -0.700 -0.772
H 1.111 2.586 2.658
C 0.423 0.863 0.738
C -0.759 -1.382 -1.809
C -1.954 -2.021 -1.247
C 1.301 -0.944 -0.272
N -2.894 -2.530 -0.809
H -0.155 -2.143 -2.298
H 1.957 -1.746 -0.560
C 1.532 0.072 0.707
H -0.196 3.534 0.863
H -1.078 -0.669 -2.570

C=CC/C=C/c1cccc(OC(C)=O)c1, C13H14O2:

Harmonic vibrations (cm^-1): 13, 23, 45, 60, 84, 89, 92, 115, 145, 258, 265, 279, 324, 337, 386, 443, 455, 473, 537, 575, 604, 608, 671, 685, 700, 772, 802, 837, 875, 906, 908, 928, 937, 952, 986, 992, 998, 1018, 1022, 1034, 1070, 1071, 1106, 1143, 1174, 1184, 1234, 1252, 1267, 1297, 1303, 1321, 1333, 1344, 1368, 1409, 1456, 1480, 1481, 1484, 1488, 1521, 1631, 1658, 1688, 1706, 1823, 3027, 3067, 3075, 3138, 3142, 3143, 3152, 3154, 3180, 3184, 3200, 3204, 3219, 3236
Zero-point energy: 6.425 eV
Entropy at 298.15 K (vibrations below 60 cm^-1 counted as 60): 527.4 J/(mol K)
Rotational constants (GHz): 1.004, 0.250, 0.210

29
C=CC/C=C/c1cccc(OC(C)=O)c1 C13H14O2
H -2.050 -0.425 4.015
C -0.052 -2.268 -2.425
C -0.759 -0.936 -0.524
C -2.412 0.554 3.720
C 4.451 1.259 -2.206
C -1.011 -1.924 -1.477
C -1.791 0.409 1.323
C 1.182 -1.634 -2.437
H -3.710 -0.022 2.124
H 5.162 0.435 -2.182
H -0.267 -3.034 -3.156
H -0.943 1.083 1.365
C -2.893 0.681 2.304
C 1.428 -0.655 -1.485
C -2.384 1.556 4.597
H 4.715 1.952 -2.997
H -2.016 1.415 5.603
C -1.806 -0.604 0.450
O 2.679 -0.046 -1.401
H -2.732 2.545 4.328
H 1.938 -1.886 -3.166
H -1.969 -2.426 -1.475
H 0.744 0.457 0.188
C 3.077 0.718 -2.457
C 0.488 -0.301 -0.538
H -3.286 1.689 2.154
O 2.409 0.908 -3.433
H 4.486 1.754 -1.239
H -2.677 -1.251 0.429

CC(=O)OCSSC[SiH3], C4H10O2S2Si:

Harmonic vibrations (cm^-1): 37, 50, 68, 73, 74, 127, 144, 185, 199, 281, 332, 374, 470, 514, 530, 558, 601, 659, 719, 729, 776, 818, 829, 939, 955, 967, 973, 1007, 1061, 1071, 1105, 1169, 1249, 1298, 1349, 1408, 1429, 1451, 1481, 1488, 1811, 2241, 2271, 2277, 3042, 3065, 3086, 3102, 3143, 3170, 3183
Zero-point energy: 3.716 eV
Entropy at 298.15 K (vibrations below 60 cm^-1 counted as 60): 472.4 J/(mol K)
Rotational constants (GHz): 1.278, 0.745, 0.575

19
CC(=O)OCSSC[SiH3] C4H10O2S2Si
S -1.636 -2.221 0.531
Si 0.815 -1.008 2.029
H -1.426 -0.041 1.536
H -2.009 -0.716 -1.953
H 1.667 2.886 -1.108
C 0.584 1.103 -1.474
H 1.067 -0.403 3.354
H 1.350 -2.379 1.996
O 1.396 0.558 -2.173
H -0.466 -0.666 -2.879
H -1.523 -1.360 2.703
H 1.489 -0.177 1.016
O -0.659 0.605 -1.255
H 0.930 2.154 0.328
C -0.929 -0.640 -1.895
S -0.293 -2.062 -0.987
H -0.092 3.019 -0.817
C 0.785 2.384 -0.727
C -1.049 -1.036 1.774

CCc1ccc(C(=O)NC(=O)c2nncs2)cn1, C11H10N4O2S:

Harmonic vibrations (cm^-1): 18, 29, 37, 50, 64, 79, 101, 150, 188, 205, 220, 232, 261, 312, 327, 390, 409, 450, 495, 497, 521, 614, 630, 645, 665, 670, 715, 732, 767, 786, 793, 803, 826, 844, 872, 924, 946, 962, 993, 1011, 1025, 1052, 1073, 1078, 1094, 1146, 1152, 1248, 1255, 1256, 1275, 1297, 1326, 1358, 1365, 1409, 1414, 1426, 1476, 1491, 1505, 1514, 1527, 1554, 1608, 1646, 1758, 1814, 3043, 3055, 3100, 3122, 3134, 3152, 3194, 3213, 3246, 3582
Zero-point energy: 5.593 eV
Entropy at 298.15 K (vibrations below 60 cm^-1 counted as 60): 548.9 J/(mol K)
Rotational constants (GHz): 0.922, 0.155, 0.135

28
CCc1ccc(C(=O)NC(=O)c2nncs2)cn1 C11H10N4O2S
C 0.425 -0.611 -1.830
N 1.420 -5.002 1.268
C 0.127 0.541 -0.928
C 1.145 -4.102 -0.740
N -0.487 1.466 1.206
C -0.211 0.426 0.419
C 0.880 -3.045 -1.762
S 1.444 -5.726 -1.187
H 0.404 1.931 -2.529
H -2.566 2.909 2.365
N 1.162 -3.877 0.543
H 1.800 -7.019 0.881
N 0.673 -1.817 -1.171
H -0.095 3.910 -1.067
H -2.857 3.994 1.004
H -0.207 3.705 2.511
H -0.471 4.771 1.132
C 1.587 -6.037 0.491
C -0.434 2.692 0.672
C -2.268 3.851 1.910
C -0.775 3.829 1.590
H -0.288 -0.540 0.904
O 0.458 -0.498 -3.029
H 0.738 -1.824 -0.164
O 0.855 -3.307 -2.937
C -0.119 2.904 -0.673
C 0.160 1.819 -1.482
H -2.503 4.660 2.600